Conformers, computed (isolated molecules, atoms numbered as in the SMILES, hydrogens last, machine-learned potential, ±0.1 kcal/mol)

O=C(O[C@@H]1CN[C@@H]2CCCCO[C@@H]2C1)c1ncsn1

conformer  shape                                                                                                              energy above the lowest (kcal/mol)
1          O1-C2-O3-C4 -1°; C2-O3-C4-C5 -81°; O1-C2-C15-N16 -6°; O3 on C4 equatorial; C8 on C7 axial; O12 on C13 equatorial   0.00
2          O1-C2-O3-C4 1°; C2-O3-C4-C5 -159°; O1-C2-C15-N16 4°; O3 on C4 equatorial; C8 on C7 axial; O12 on C13 equatorial    0.04
3          O1-C2-O3-C4 1°; C2-O3-C4-C5 -81°; O1-C2-C15-N16 180°; O3 on C4 equatorial; C8 on C7 axial; O12 on C13 equatorial   0.23
4          O1-C2-O3-C4 -1°; C2-O3-C4-C5 -121°; O1-C2-C15-N16 -9°; O3 on C4 equatorial; C8 on C7 axial; O12 on C13 equatorial  0.82
5          O1-C2-O3-C4 2°; C2-O3-C4-C5 -74°; O1-C2-C15-N16 4°                                                                 2.33

O=C(O[C@@H]1CN[C@@H]2CCCCO[C@H]2C1)c1ncsn1

conformer  shape                                                                                                               energy above the lowest (kcal/mol)
1          O1-C2-O3-C4 2°; C2-O3-C4-C5 -160°; O1-C2-C15-N16 -176°; O3 on C4 axial; C8 on C7 equatorial; O12 on C13 equatorial  0.00
2          O1-C2-O3-C4 0°; C2-O3-C4-C5 -73°; O1-C2-C15-N16 179°                                                                2.40
3          O1-C2-O3-C4 1°; C2-O3-C4-C5 -155°; O1-C2-C15-N16 -175°                                                              3.05
4          O1-C2-O3-C4 1°; C2-O3-C4-C5 -73°; O1-C2-C15-N16 -3°                                                                 3.11
5          O1-C2-O3-C4 0°; C2-O3-C4-C5 -72°; O1-C2-C15-N16 -5°                                                                 3.38

O=C(O[C@@H]1CN[C@H]2CCCCO[C@@H]2C1)c1ncsn1

conformer  shape                                                                                                                    energy above the lowest (kcal/mol)
1          O1-C2-O3-C4 0°; C2-O3-C4-C5 -158°; O1-C2-C15-N16 -179°; O3 on C4 equatorial; C8 on C7 equatorial; O12 on C13 equatorial  0.00
2          O1-C2-O3-C4 -1°; C2-O3-C4-C5 -81°; O1-C2-C15-N16 0°; O3 on C4 equatorial; C8 on C7 equatorial; O12 on C13 equatorial     0.10
3          O1-C2-O3-C4 1°; C2-O3-C4-C5 -157°; O1-C2-C15-N16 0°; O3 on C4 equatorial; C8 on C7 equatorial; O12 on C13 equatorial     0.76
4          O1-C2-O3-C4 1°; C2-O3-C4-C5 -157°; O1-C2-C15-N16 -174°; O3 on C4 equatorial; C8 on C7 equatorial; O12 on C13 equatorial  1.03
5          O1-C2-O3-C4 1°; C2-O3-C4-C5 -158°; O1-C2-C15-N16 1°; O3 on C4 equatorial; C8 on C7 equatorial; O12 on C13 equatorial     1.74